**Geometry (calculated, isolated molecules, Å, at the energy minimum)**

41
C13H21N5O2
H -3.09 0.64 0.03
C 0.50 -0.57 -0.51
O 3.49 3.05 2.19
N 4.81 0.80 1.19
H -2.08 0.86 -3.78
H -1.68 -0.05 1.96
C -0.86 -0.81 -1.18
H -0.82 -1.69 -1.84
H 1.20 -0.04 -1.16
N -1.23 0.38 -1.95
C 2.55 2.29 2.31
C 4.94 -1.27 1.08
H -3.79 -1.79 -1.65
N 1.18 0.32 1.77
N 3.61 -1.02 1.17
H -0.21 1.19 0.50
H -0.66 -1.48 1.84
C -2.22 0.11 -2.99
H -0.40 0.73 -2.40
H 5.35 -2.26 1.01
H -4.32 -0.00 -3.33
C 2.32 1.12 1.35
H -3.76 -0.79 0.80
H -1.96 -2.17 0.07
O 1.63 2.39 3.25
H 0.96 -1.52 -0.23
H 2.12 1.58 0.38
C -3.19 -0.44 -0.07
H 1.05 1.61 3.09
C 3.57 0.30 1.24
H 1.51 -0.61 2.02
C -1.81 -1.09 0.02
C -3.98 -0.75 -1.34
C 0.13 0.19 0.76
C -1.05 -0.62 1.28
H 5.08 1.76 1.29
H -5.04 -0.68 -1.13
N 5.72 -0.20 1.09
H -3.85 1.22 -2.16
H -2.06 -0.88 -3.45
C -3.65 0.20 -2.49

Structure: O=C(O)[C@H](N[C@@H]1C[C@H]2CCCCN[C@H]2C1)c1ncn[nH]1